Geometry (computed, isolated molecules, Å, at the energy minimum)

30
C12H14NOPS
H -1.199 -0.096 2.637
C -1.618 -3.942 0.446
H -0.048 2.131 -2.998
C -0.862 0.678 -0.628
H -1.678 2.757 -2.697
C -1.344 -2.612 1.099
H -2.519 -3.889 -0.167
H -1.738 -4.699 1.214
P -0.502 2.473 -0.615
H 2.957 0.091 -2.860
C 1.834 -0.548 1.609
O -1.228 -2.499 2.302
H -0.292 3.847 -2.570
C -0.862 -0.141 0.542
H 1.715 3.419 -0.530
S -1.524 -1.503 -1.474
H 1.563 2.083 0.603
N -1.205 0.077 -1.760
C 0.892 0.029 2.353
H -0.664 1.429 1.953
C 2.016 1.509 -1.360
C 1.352 2.395 -0.420
H 1.654 -0.842 0.583
C -0.513 0.345 1.915
C 2.506 0.751 -2.161
C -0.634 2.826 -2.401
H 1.123 0.310 3.374
H -0.789 -4.209 -0.209
H 2.817 -0.737 2.014
C -1.213 -1.433 0.207
SMILES: C#CC[P@@](C)c1nsc(C(C)=O)c1CC=C

48
C17H25BNO3P
O -1.455 4.636 -1.591
C -1.360 0.028 -0.303
C 0.759 -1.305 -0.340
H -1.704 4.809 1.250
C -2.372 -0.365 3.424
P -1.819 2.442 0.957
N 1.396 2.105 1.320
H 2.284 1.834 1.724
O 0.768 4.451 -0.915
H 0.360 0.378 1.807
B -0.557 4.420 -0.584
H 0.450 -1.833 0.573
C 0.549 -4.402 -0.381
H 1.892 -1.738 -2.099
H -0.491 2.208 2.987
C -1.550 2.077 2.760
C 3.905 -2.914 0.061
C -0.968 4.084 0.893
C -0.437 -3.143 -2.332
C 0.664 0.911 0.899
H 1.485 -4.125 -2.219
H 1.393 -4.537 0.317
H -1.006 -4.045 -2.554
C 0.832 -3.521 -1.578
H 1.850 0.479 -0.839
H -0.295 1.822 -0.780
C 1.628 -2.262 -1.173
H -2.114 2.832 3.312
H -0.152 -2.689 -3.285
C -0.501 -0.928 -1.120
H -2.366 4.545 -1.308
C -2.003 0.747 3.139
C 2.880 -2.612 -0.497
C -1.291 -2.164 -1.534
H 1.606 2.688 0.516
H -1.672 -2.661 -0.639
H 4.811 -3.175 0.550
H -0.102 4.094 1.552
H 0.890 4.646 -1.848
H -2.702 -1.341 3.683
O -0.505 -4.960 -0.183
C -0.605 1.291 0.133
H -2.242 0.314 -0.880
H 2.412 -0.312 0.629
H -2.159 -1.864 -2.123
C 1.516 -0.047 0.064
H -1.727 -0.494 0.586
H -0.173 -0.403 -2.030
SMILES: C#CC[P@@](CB(O)O)[C@@H]1C[C@@H]2CC[C@H](C=O)[C@H](C#C)[C@H]2C[C@H]1N

48
C17H25BNO3P
H -3.241 1.483 -2.689
H -0.902 0.498 -3.269
C -2.742 2.161 -1.993
H -2.059 -2.703 2.102
C 2.597 -3.003 1.929
H 2.512 -1.433 3.307
H -0.137 -1.491 -1.968
C -0.486 1.179 -2.519
H 0.921 -2.501 -0.017
H 3.746 -4.650 0.870
C 1.876 -1.909 2.559
P 1.311 -0.561 1.397
C 3.217 -3.864 1.350
C -3.556 3.428 -1.953
O 4.893 -0.871 1.989
O -4.603 3.575 -2.539
H 0.981 -2.271 3.060
C -1.890 -0.585 0.626
O 4.363 1.382 1.669
C -0.463 0.470 -1.169
H 0.533 1.411 -2.832
B 4.095 0.073 1.408
H -3.745 1.208 -0.342
H -1.365 3.738 2.037
H 3.112 -1.175 -0.130
C -2.205 2.374 0.431
C -1.887 0.182 -0.691
H 2.704 0.551 -0.212
C -1.757 3.104 1.280
H -0.686 -3.481 1.718
C 0.336 -0.827 -1.234
C -1.063 -1.860 0.530
N -1.099 -2.560 1.814
H 5.111 1.475 2.263
H -0.856 3.175 -1.799
H -1.360 2.916 -3.464
H 1.342 -0.628 -1.604
H 0.004 1.138 -0.435
C -1.321 2.454 -2.476
H -2.919 -0.841 0.900
H -1.493 -2.473 -0.278
C -2.718 1.476 -0.609
H 4.621 -1.770 1.784
C 2.885 -0.285 0.465
C 0.381 -1.557 0.113
H -2.369 -0.442 -1.456
H -3.132 4.246 -1.344
H -1.488 0.042 1.424
SMILES: C#CC[P@@](CB(O)O)[C@@H]1C[C@H]2CC[C@H](C=O)[C@H](C#C)[C@@H]2C[C@@H]1N

48
C17H25BNO3P
H 0.994 -1.128 -1.540
B -3.580 2.338 -1.693
C -3.034 -1.968 1.789
H 1.292 0.357 -2.439
C -0.647 0.319 0.961
P -3.167 -0.257 -0.358
H 5.406 -0.797 -0.848
C -3.575 -0.670 1.413
O -3.131 1.875 -2.874
O 5.525 -1.844 0.861
H -2.696 1.001 -2.855
C 4.894 -1.251 0.022
C 2.768 -1.515 1.358
C 0.871 0.112 0.999
H -2.133 -3.985 2.302
H -1.104 -1.399 -0.241
C 3.396 -1.075 0.045
H -0.775 -0.119 -3.552
H 3.196 -0.918 2.167
H 3.015 -1.701 -0.772
C 3.035 0.384 -0.303
C -0.657 0.238 -1.533
C -3.542 1.545 -0.307
H 1.339 1.676 -0.381
H -4.551 1.608 0.120
C 0.844 -0.045 -1.524
O -4.102 3.606 -1.721
H 4.702 2.707 2.098
H 0.816 -1.614 2.276
H 1.271 0.734 1.806
H -1.071 -0.094 1.877
H -1.528 -1.255 -2.649
C 1.509 0.597 -0.308
N -1.345 -0.261 -2.727
H -3.211 0.104 2.091
H -0.787 1.327 -1.529
H 3.035 -2.551 1.560
H -2.893 2.067 0.405
H 3.416 0.609 -1.304
C 1.255 -1.334 1.317
C -2.543 -3.038 2.053
C 3.684 1.306 0.634
H -4.420 3.894 -0.867
C 4.222 2.050 1.416
H -0.856 1.393 0.960
H 0.830 -2.017 0.576
C -1.303 -0.321 -0.264
H -4.664 -0.686 1.484
SMILES: C#CC[P@@](CB(O)O)[C@@H]1C[C@H]2CC[C@H](C=O)[C@H](C#C)[C@H]2C[C@H]1N

48
C17H25BNO3P
C 2.825 2.034 0.918
H 1.106 1.926 2.204
C -0.554 -2.229 4.339
O 2.643 4.684 1.880
N -0.112 -1.371 -1.860
C -0.440 0.033 1.228
H -1.926 -4.089 2.147
H -1.038 0.920 1.459
B -1.338 -3.662 -2.073
H -2.770 -2.550 2.028
C -0.744 0.990 -1.291
C 0.140 4.314 -2.504
P -0.799 -2.682 0.553
C -1.079 -0.496 -1.188
H 1.652 5.283 0.240
H 0.268 -4.593 -1.482
H 3.402 1.361 0.282
H -2.303 -0.801 0.548
H 1.398 1.062 -1.416
C -1.121 -2.578 3.333
C 2.173 4.477 0.787
H 2.802 3.311 -0.839
H 3.511 2.478 1.638
C -1.241 -0.894 0.298
H -2.028 -0.681 -1.693
C -1.781 -3.007 2.108
C 2.212 3.148 0.069
C -1.965 -3.460 -0.638
H -1.614 -3.536 -3.979
H 0.830 -1.215 -1.525
H -2.191 -4.455 -0.239
C 0.876 0.482 0.608
H -0.114 -1.194 -2.857
H -0.772 1.312 -2.333
C 0.398 3.635 -1.541
O -2.052 -3.262 -3.170
H 2.160 0.537 2.334
H -2.908 -2.910 -0.681
H -1.519 1.561 -0.769
H 1.437 -0.417 0.329
H -0.062 -1.924 5.228
H -0.246 -0.455 2.184
O -0.213 -4.415 -2.291
H -0.100 4.912 -3.348
C 0.625 1.309 -0.682
C 0.767 2.812 -0.389
H 0.073 3.051 0.426
C 1.733 1.243 1.622
SMILES: C#CC[P@@](CB(O)O)[C@H]1C[C@@H]2CC[C@H](C=O)[C@@H](C#C)[C@@H]2C[C@H]1N

41
C15H20N3O2P
H -1.577 -1.471 -0.622
C -2.197 -0.588 -0.497
C 2.480 0.340 -1.544
N -0.717 2.937 -2.123
H -3.713 3.689 -2.476
H 3.521 3.038 0.796
O -4.909 -2.198 1.127
C -1.963 2.802 -1.694
H 3.258 -0.421 -1.605
C 2.920 -2.082 0.872
N 0.139 1.931 -1.936
N -2.491 1.694 -1.162
C -1.658 0.678 -1.004
C 1.522 -1.795 1.416
H 2.884 -2.352 -0.186
C -3.852 -2.018 0.565
H 2.275 -0.703 3.133
H -4.040 0.150 0.249
H 1.477 0.355 1.093
H 1.993 -2.421 3.437
C 0.614 -2.996 1.160
H 3.371 -2.918 1.407
C -2.864 3.993 -1.858
O -2.209 5.095 -2.424
H -0.380 -2.826 1.580
H -3.158 -2.857 0.374
C 3.223 2.264 0.133
H -1.308 4.813 -2.622
C -0.287 0.819 -1.346
H 2.320 0.733 -2.548
H 0.627 -1.307 3.333
C 1.609 -1.540 2.920
H -0.102 -0.418 1.095
H 0.509 -3.193 0.092
H -3.258 4.253 -0.872
C -3.393 -0.703 0.095
C 0.933 -0.534 0.764
C 2.892 1.407 -0.648
H 1.025 -3.891 1.628
P 0.913 -0.546 -1.088
H 3.570 -1.213 0.986
SMILES: C#CC[P@@](CC(C)(C)C)c1nnc(CO)nc1/C=C/C=O